Bond lengths and angles, calculated (isolated molecules, atoms numbered as in the SMILES, hydrogens last)

COC/N=C(\CCF)OC

| bond | length (Å) |
| --- | --- |
| C1-O2 | 1.415 |
| O2-C3 | 1.407 |
| C3-N4 | 1.455 |
| N4=C5 | 1.268 |
| C5-C6 | 1.504 |
| C6-C7 | 1.512 |
| C7-F8 | 1.390 |
| C5-O9 | 1.347 |
| O9-C10 | 1.427 |

| angle | value (degrees) |
| --- | --- |
| C1-O2-C3 | 112.2 |
| O2-C3-N4 | 113.1 |
| C3-N4-C5 | 117.2 |
| N4-C5-C6 | 129.5 |
| N4-C5-O9 | 120.6 |
| C6-C5-O9 | 109.9 |
| C5-C6-C7 | 111.5 |
| C6-C7-F8 | 109.4 |
| C5-O9-C10 | 115.5 |

COC/N=C(/C[S@@](C)=O)OC

| bond | length (Å) |
| --- | --- |
| C1-O2 | 1.412 |
| O2-C3 | 1.397 |
| C3-N4 | 1.449 |
| N4=C5 | 1.269 |
| C5-C6 | 1.499 |
| C6-S7 | 1.828 |
| S7-C8 | 1.789 |
| S7=O9 | 1.484 |
| C5-O10 | 1.350 |
| O10-C11 | 1.431 |

| angle | value (degrees) |
| --- | --- |
| C1-O2-C3 | 112.2 |
| O2-C3-N4 | 110.8 |
| C3-N4-C5 | 117.1 |
| N4-C5-C6 | 118.7 |
| N4-C5-O10 | 120.6 |
| C6-C5-O10 | 120.7 |
| C5-C6-S7 | 115.2 |
| C6-S7-C8 | 98.2 |
| C6-S7-O9 | 107.9 |
| C8-S7-O9 | 106.7 |
| C5-O10-C11 | 120.1 |